# Computed geometry and vibrations (isolated molecules, Å, at the energy minimum)

## COC(=O)c1cccc(NC(=O)CNC(C)=O)c1, C12H14N2O4

Harmonic vibrations (cm^-1): 20, 31, 43, 53, 66, 78, 104, 112, 127, 161, 193, 207, 225, 243, 269, 289, 345, 374, 398, 436, 438, 454, 494, 536, 554, 606, 638, 657, 697, 698, 768, 770, 792, 830, 834, 863, 899, 926, 945, 977, 1004, 1007, 1015, 1035, 1053, 1064, 1112, 1118, 1142, 1186, 1188, 1222, 1238, 1266, 1300, 1313, 1325, 1339, 1354, 1384, 1410, 1460, 1470, 1480, 1481, 1494, 1496, 1509, 1526, 1561, 1608, 1646, 1661, 1720, 1757, 1778, 3061, 3065, 3076, 3147, 3148, 3152, 3158, 3179, 3187, 3194, 3227, 3252, 3461, 3665
Zero-point energy: 159.9 kcal/mol
Entropy at 298.15 K (vibrations below 60 cm^-1 counted as 60): 576.1 J/(mol K)
Rotational constants (GHz): 0.691, 0.206, 0.165

32
C12H14N2O4
C 3.6133 4.0030 -1.9294
O 2.3419 3.7381 -1.3294
C 2.1636 2.4599 -0.9594
O 3.0008 1.6049 -1.1148
C 0.8297 2.2280 -0.3453
C -0.1216 3.2409 -0.2288
C -1.3484 2.9467 0.3489
C -1.6426 1.6687 0.8134
C -0.6837 0.6600 0.6929
N -0.8832 -0.6562 1.1367
C -2.0258 -1.2163 1.6177
O -3.0792 -0.6367 1.8093
C -1.8746 -2.7082 1.9120
N -1.6710 -3.5063 0.7174
C -0.4495 -3.6476 0.1527
C -0.3717 -4.5250 -1.0664
O 0.5389 -3.0853 0.6104
C 0.5508 0.9461 0.1115
H 4.4157 3.7575 -1.2389
H 3.7329 3.4147 -2.8355
H 3.6119 5.0626 -2.1568
H 0.1020 4.2342 -0.5850
H -2.0947 3.7224 0.4460
H -2.5959 1.4464 1.2617
H -0.1077 -1.3003 1.0154
H -1.0250 -2.8702 2.5748
H -2.7872 -3.0316 2.4016
H -2.4673 -3.9205 0.2699
H -1.3217 -4.9885 -1.3206
H 0.3718 -5.2974 -0.8861
H -0.0279 -3.9211 -1.9030
H 1.3052 0.1769 0.0070

## COC(=O)c1cccc(NC(=O)CSC)c1, C11H13NO3S

Harmonic vibrations (cm^-1): 23, 34, 52, 61, 85, 104, 114, 147, 161, 178, 208, 218, 254, 259, 276, 347, 395, 419, 438, 474, 521, 545, 584, 664, 678, 700, 718, 730, 770, 806, 827, 830, 877, 907, 919, 947, 978, 983, 1009, 1013, 1015, 1041, 1111, 1141, 1185, 1186, 1188, 1222, 1245, 1258, 1267, 1326, 1336, 1352, 1363, 1442, 1456, 1478, 1481, 1490, 1496, 1508, 1527, 1585, 1639, 1661, 1750, 1776, 3045, 3066, 3067, 3127, 3134, 3149, 3152, 3180, 3185, 3196, 3227, 3251, 3538
Zero-point energy: 143.1 kcal/mol
Entropy at 298.15 K (vibrations below 60 cm^-1 counted as 60): 547.5 J/(mol K)
Rotational constants (GHz): 0.899, 0.209, 0.176

29
C11H13NO3S
C 5.3313 -0.6349 -1.0352
O 4.1712 -0.9151 -0.2447
C 3.1022 -0.1666 -0.5533
O 3.1103 0.6732 -1.4205
C 1.9187 -0.4902 0.2864
C 1.9545 -1.4585 1.2886
C 0.8058 -1.7015 2.0287
C -0.3738 -1.0040 1.7879
C -0.4002 -0.0368 0.7803
N -1.5399 0.7185 0.4630
C -2.7875 0.6355 0.9965
O -3.1274 -0.1334 1.8758
C -3.7885 1.6416 0.4357
S -3.5199 2.2074 -1.2515
C -3.8634 0.6631 -2.1143
C 0.7496 0.2167 0.0357
H 5.1188 -0.8014 -2.0877
H 5.6425 0.3968 -0.8943
H 6.0947 -1.3184 -0.6830
H 2.8651 -2.0044 1.4788
H 0.8204 -2.4467 2.8111
H -1.2630 -1.1987 2.3628
H -1.4478 1.3799 -0.2957
H -3.7555 2.5310 1.0660
H -4.7767 1.1981 0.5389
H -4.8906 0.3539 -1.9351
H -3.1781 -0.1210 -1.7981
H -3.7254 0.8512 -3.1758
H 0.7528 0.9646 -0.7469

## COCC(=O)Nc1cccc(C#N)c1, C10H10N2O2

Harmonic vibrations (cm^-1): 32, 55, 67, 80, 112, 143, 145, 220, 226, 252, 312, 330, 387, 464, 476, 478, 543, 563, 588, 624, 663, 688, 700, 789, 813, 889, 910, 938, 1005, 1009, 1019, 1027, 1038, 1112, 1163, 1182, 1189, 1191, 1236, 1259, 1268, 1287, 1339, 1349, 1397, 1447, 1480, 1501, 1502, 1520, 1527, 1591, 1634, 1657, 1764, 2282, 3011, 3016, 3058, 3075, 3154, 3188, 3200, 3219, 3254, 3590
Zero-point energy: 117.5 kcal/mol
Entropy at 298.15 K (vibrations below 60 cm^-1 counted as 60): 484.7 J/(mol K)
Rotational constants (GHz): 1.286, 0.335, 0.267

24
C10H10N2O2
C -1.1548 3.3345 -2.4925
O -0.7688 2.3039 -1.6058
C -0.9671 2.6657 -0.2609
C -0.5859 1.5315 0.6725
O -0.6833 1.6746 1.8754
N -0.1540 0.4125 0.0317
C 0.2696 -0.7985 0.5923
C 0.2814 -1.0449 1.9675
C 0.7179 -2.2794 2.4368
C 1.1436 -3.2739 1.5696
C 1.1288 -3.0182 0.1977
C 1.5688 -4.0247 -0.7258
N 1.9261 -4.8347 -1.4723
C 0.6944 -1.7898 -0.2914
H -2.2159 3.5677 -2.3778
H -0.5701 4.2400 -2.3143
H -0.9697 2.9772 -3.5003
H -2.0157 2.9112 -0.0665
H -0.3599 3.5342 0.0117
H -0.1411 0.4884 -0.9738
H -0.0448 -0.2759 2.6467
H 0.7247 -2.4613 3.5017
H 1.4836 -4.2306 1.9359
H 0.6921 -1.6094 -1.3580

## COCC(=O)Nc1cccc(C(C)=O)c1, C11H13NO3

Harmonic vibrations (cm^-1): 30, 40, 57, 73, 78, 112, 152, 166, 172, 227, 231, 258, 290, 325, 399, 421, 469, 486, 515, 547, 593, 595, 640, 671, 683, 704, 772, 808, 890, 917, 935, 966, 1007, 1009, 1019, 1028, 1038, 1047, 1100, 1122, 1164, 1190, 1190, 1234, 1243, 1260, 1271, 1308, 1337, 1353, 1392, 1398, 1459, 1478, 1479, 1488, 1500, 1502, 1520, 1527, 1591, 1638, 1657, 1745, 1760, 3009, 3014, 3048, 3056, 3072, 3120, 3153, 3167, 3186, 3192, 3211, 3252, 3593
Zero-point energy: 142.0 kcal/mol
Entropy at 298.15 K (vibrations below 60 cm^-1 counted as 60): 518.3 J/(mol K)
Rotational constants (GHz): 1.124, 0.281, 0.226

28
C11H13NO3
C -3.6045 -2.0699 -2.7670
O -2.6022 -1.3074 -2.1277
C -2.3644 -0.0916 -2.7938
C -1.2785 0.7123 -2.1031
O -0.9508 1.7944 -2.5521
N -0.7602 0.1104 -1.0027
C 0.2477 0.5784 -0.1474
C 0.8904 1.8076 -0.3239
C 1.8790 2.1899 0.5745
C 2.2379 1.3755 1.6409
C 1.5952 0.1497 1.8145
C 1.9295 -0.7771 2.9392
C 2.9943 -0.3597 3.9205
O 1.3538 -1.8406 3.0558
C 0.6046 -0.2410 0.9193
H -4.5523 -1.5265 -2.7882
H -3.7254 -2.9854 -2.1972
H -3.3124 -2.3147 -3.7912
H -3.2652 0.5292 -2.8209
H -2.0401 -0.2610 -3.8253
H -1.1626 -0.7890 -0.7884
H 0.6125 2.4402 -1.1496
H 2.3738 3.1404 0.4345
H 3.0095 1.6953 2.3255
H 3.1052 -1.1384 4.6676
H 2.7216 0.5783 4.4033
H 3.9435 -0.2029 3.4088
H 0.1202 -1.1964 1.0740

## COCC(=O)Nc1cccc(C)c1, C10H13NO2

Harmonic vibrations (cm^-1): 14, 30, 58, 70, 97, 112, 179, 208, 228, 256, 306, 318, 388, 445, 479, 525, 542, 561, 600, 666, 694, 705, 780, 788, 890, 924, 952, 983, 984, 1016, 1022, 1034, 1038, 1065, 1121, 1163, 1186, 1189, 1191, 1237, 1260, 1276, 1290, 1328, 1350, 1396, 1417, 1471, 1479, 1497, 1500, 1502, 1503, 1520, 1524, 1594, 1647, 1659, 1756, 3007, 3014, 3040, 3056, 3070, 3107, 3130, 3149, 3171, 3180, 3201, 3236, 3597
Zero-point energy: 135.8 kcal/mol
Entropy at 298.15 K (vibrations below 60 cm^-1 counted as 60): 484.1 J/(mol K)
Rotational constants (GHz): 1.850, 0.381, 0.318

26
C10H13NO2
C -1.3394 3.5585 2.8668
O -0.9157 2.4897 2.0473
C -1.5760 2.4900 0.8038
C -1.1121 1.3390 -0.0714
O -1.5869 1.2025 -1.1837
N -0.1748 0.5487 0.5069
C 0.4608 -0.5888 -0.0187
C 1.4041 -1.2195 0.7955
C 2.0607 -2.3509 0.3395
C 1.7871 -2.8594 -0.9260
C 0.8515 -2.2334 -1.7451
C 0.5725 -2.7536 -3.1274
C 0.1846 -1.0962 -1.2870
H -0.7884 3.4879 3.7993
H -1.1289 4.5203 2.3923
H -2.4107 3.4910 3.0722
H -1.3842 3.4173 0.2553
H -2.6582 2.3897 0.9316
H 0.0872 0.8297 1.4387
H 1.6134 -0.8246 1.7814
H 2.7865 -2.8390 0.9745
H 2.3013 -3.7440 -1.2768
H 1.1983 -2.2456 -3.8622
H -0.4657 -2.5856 -3.4072
H 0.7808 -3.8197 -3.1938
H -0.5478 -0.6039 -1.9058

## COCC(=O)Nc1cccc(C2CC2)c1, C12H15NO2

Harmonic vibrations (cm^-1): 25, 45, 60, 76, 84, 113, 148, 157, 219, 227, 258, 306, 331, 346, 402, 466, 478, 538, 558, 586, 623, 670, 692, 708, 751, 794, 799, 832, 888, 891, 908, 945, 969, 982, 993, 1014, 1024, 1038, 1051, 1066, 1074, 1126, 1135, 1163, 1188, 1189, 1190, 1207, 1230, 1238, 1260, 1278, 1279, 1335, 1353, 1392, 1402, 1476, 1479, 1486, 1501, 1501, 1518, 1520, 1524, 1593, 1645, 1659, 1756, 3008, 3014, 3056, 3070, 3144, 3148, 3150, 3172, 3175, 3181, 3200, 3231, 3237, 3244, 3597
Zero-point energy: 157.8 kcal/mol
Entropy at 298.15 K (vibrations below 60 cm^-1 counted as 60): 509.1 J/(mol K)
Rotational constants (GHz): 1.547, 0.255, 0.223

30
C12H15NO2
C -0.8983 -5.4199 -0.7904
O -0.7428 -4.0383 -0.5444
C -0.2722 -3.3544 -1.6814
C -0.0601 -1.8786 -1.3938
O 0.3138 -1.1419 -2.2877
N -0.3174 -1.5229 -0.1113
C -0.2119 -0.2557 0.4865
C -0.5289 -0.1642 1.8420
C -0.4365 1.0597 2.4872
C -0.0324 2.1943 1.7953
C 0.2820 2.1113 0.4384
C 0.7248 3.2945 -0.3396
C 1.6669 4.2985 0.2791
C 0.2428 4.6775 0.0165
C 0.1909 0.8808 -0.2137
H -1.6195 -5.5943 -1.5928
H 0.0560 -5.8756 -1.0665
H -1.2626 -5.8719 0.1266
H 0.6853 -3.7635 -2.0187
H -0.9825 -3.4284 -2.5104
H -0.6188 -2.2831 0.4779
H -0.8437 -1.0468 2.3839
H -0.6818 1.1278 3.5378
H 0.0358 3.1392 2.3175
H 0.8686 3.1009 -1.3931
H 2.4333 4.7212 -0.3521
H 1.9624 4.1150 1.3017
H 0.0383 5.3585 -0.7951
H -0.4242 4.7617 0.8614
H 0.4327 0.7988 -1.2608